A distorted molecule: calculated positions (Å) and forces (eV/Å, ±0.009); atoms in the order of the SMILES, hydrogens last

**O=C(CCC(=O)c1cccs1)Cc1ccccc1**

Energy above the relaxed shape: 0.74 eV

atom x y z Fx Fy Fz
O1 -1.62 -1.39 0.55 1.21 0.76 0.20
C2 -0.60 -0.74 0.78 -0.16 -0.32 -1.15
C3 0.39 -0.33 -0.36 -4.76 2.62 0.52
C4 -0.48 0.03 -1.62 1.33 1.27 1.41
C5 -1.36 1.27 -1.38 1.47 -1.48 -0.24
O6 -1.36 1.85 -0.33 0.14 0.71 1.90
C7 -2.13 1.74 -2.47 -1.21 -0.30 -3.18
C8 -2.27 1.18 -3.76 -0.47 1.12 1.30
C9 -3.19 1.89 -4.55 -0.88 0.86 -0.40
C10 -3.76 2.97 -3.88 1.38 -1.47 -0.20
S11 -3.13 3.11 -2.33 -0.22 0.55 0.84
C12 -0.18 -0.34 2.16 -0.11 0.70 -0.20
C13 1.17 -0.84 2.49 1.18 0.67 0.14
C14 2.25 0.05 2.65 1.02 -4.14 0.65
C15 3.55 -0.52 2.95 -1.34 2.96 -0.57
C16 3.75 -1.85 3.05 -0.11 -1.49 0.37
C17 2.65 -2.73 2.93 0.39 0.26 -0.43
C18 1.41 -2.22 2.63 -0.27 -0.28 -0.02
H19 0.99 -1.11 -0.54 2.39 -2.78 -0.75
H20 0.93 0.55 -0.03 0.30 0.08 -0.03
H21 0.21 0.24 -2.43 0.15 0.21 -0.52
H22 -1.10 -0.76 -1.94 -0.77 -1.28 -0.20
H23 -1.80 0.31 -4.11 0.66 -0.87 -0.16
H24 -3.46 1.67 -5.58 0.23 -0.13 0.40
H25 -4.45 3.68 -4.26 -0.60 0.58 -0.25
H26 -0.92 -0.73 2.81 -0.73 -0.43 0.82
H27 -0.21 0.75 2.25 0.01 -0.29 -0.25
H28 2.08 1.06 2.58 -0.09 2.13 -0.14
H29 4.34 0.22 3.09 0.03 -0.48 -0.03
H30 4.73 -2.26 3.26 -0.04 0.13 0.00
H31 2.79 -3.81 2.98 0.02 0.17 0.12
H32 0.58 -2.90 2.48 -0.14 -0.05 0.06

Bond to hydrogen, length, relaxed length, force on H away from its neighbour:
C3–H19 1.00 1.09 3.74
C3–H20 1.08 1.09 0.21
C4–H21 1.08 1.10 0.52
C4–H22 1.05 1.09 1.47
C8–H23 1.05 1.09 1.07
C9–H24 1.09 1.08 -0.41
C10–H25 1.06 1.08 0.87
C12–H26 1.06 1.09 1.17
C12–H27 1.09 1.09 -0.31
C14–H28 1.03 1.08 2.12
C15–H29 1.09 1.08 -0.31
C16–H30 1.08 1.08 -0.09
C17–H31 1.09 1.09 -0.16
C18–H32 1.08 1.08 0.13